**Reaction energies (calculated, isolated molecules, 298.15 K, ±0.4 to 1.2 kcal/mol)**

reaction: type; ΔH (kcal/mol)
- Cc1ncc(C(=O)O)cn1 + CO -> COC(=O)c1cnc(C)nc1 + O: esterification with methanol; -5.2
- Cc1ncc(C(=O)O)cn1 + C -> Cc1cnc(C)nc1 + O=CO: exchange of groups with methane; 8.4
- Cc1ncc(C(=O)O)cn1 + ClCl -> O=C(O)c1cnc(CCl)nc1 + Cl: chlorination of a saturated carbon; -24.5
- Cc1ncc(C(=O)O)cn1 -> Cc1ncccn1 + O=C=O: loss of carbon dioxide; -5.3
- COC(=S)CCC#N + ClCl -> N#CCCC(=S)OCCl + Cl: chlorination of a saturated carbon; -27.1
- COC(=S)CCC#N + ClCl -> COC(=S)C(Cl)CC#N + Cl: chlorination of a saturated carbon; -25.7
- COC(=S)CCC#N + O -> COC(=S)CCC(N)=O: addition of water to the C≡N bond; -19.3
- COC(=S)CCC#N + C -> CCC#N + COC(C)=S: exchange of groups with methane; 1.5
- CP(C)C1C=N1 + [H][H] -> CP(C)C1CN1: hydrogenation of the C=N bond; -35.8
- CP(C)C1C=N1 + ClCl -> CP(C)C1(Cl)C=N1 + Cl: chlorination of a saturated carbon; -32.0
- CP(C)C1C=N1 + ClCl -> CP(CCl)C1C=N1 + Cl: chlorination of a saturated carbon; -26.3
- C=Cc1cnc(C(=O)O)nc1 + O -> CC(O)c1cnc(C(=O)O)nc1: addition of water to the C=C bond; -9.6
- C=Cc1cnc(C(=O)O)nc1 + O -> O=C(O)c1ncc(CCO)cn1: addition of water to the C=C bond; -8.0
- C=Cc1cnc(C(=O)O)nc1 + C -> C=Cc1cnc(C)nc1 + O=CO: exchange of groups with methane; 2.5
- C=Cc1cnc(C(=O)O)nc1 -> C=Cc1cncnc1 + O=C=O: loss of carbon dioxide; -8.1
- C=C(c1cccs1)C1CO1 + C=CC=C -> C1=CCC(c2cccs2)(C2CO2)CC1: Diels-Alder reaction with 1,3-butadiene; -37.5
- C=C(c1cccs1)C1CO1 + O[N+](=O)[O-] -> C=C(c1cc([N+](=O)[O-])cs1)C1CO1 + O: nitration of the aromatic ring with nitric acid; -29.5
- C=C(c1cccs1)C1CO1 + ClCl -> C=C(c1cc(Cl)cs1)C1CO1 + Cl: chlorination of the aromatic ring; -28.2
- C=C(c1cccs1)C1CO1 + C -> C=Cc1cccs1 + CC1CO1: exchange of groups with methane; 3.8
- COC(=O)CC(=O)OC(=O)C[SiH3] + C -> CC[SiH3] + COC(=O)CC(=O)OC=O: exchange of groups with methane; 10.8
- COC(=O)CC(=O)OC(=O)C[SiH3] + O -> CO + O=C(O)CC(=O)OC(=O)C[SiH3]: hydrolysis of the C(=O)-O bond; 6.2
- COC(=O)CC(=O)OC(=O)C[SiH3] + C -> CCC(=O)OC + O=COC(=O)C[SiH3]: exchange of groups with methane; 5.1
- COC(=O)CC(=O)OC(=O)C[SiH3] + ClCl -> COC(=O)C(Cl)C(=O)OC(=O)C[SiH3] + Cl: chlorination of a saturated carbon; -21.8
- CC(=O)OCC(C)(C)C(C)C + O -> CC(=O)O + CC(C)C(C)(C)CO: hydrolysis of the C(=O)-O bond; 4.8
- CC(=O)OCC(C)(C)C(C)C + ClCl -> CC(=O)OCC(C)(C)C(C)(C)Cl + Cl: chlorination of a saturated carbon; -31.3
- CC(=O)OCC(C)(C)C(C)C + C -> CC(=O)OCC(C)(C)C + CCC: exchange of groups with methane; 1.3
- CC(=O)OCC(C)(C)C(C)C + ClCl -> CC(C)C(C)(C)COC(=O)CCl + Cl: chlorination of a saturated carbon; -23.2
- C#Cc1cccc(OCOC)c1 + O[N+](=O)[O-] -> C#Cc1ccc([N+](=O)[O-])c(OCOC)c1 + O: nitration of the aromatic ring with nitric acid; -24.5
- C#Cc1cccc(OCOC)c1 + C -> C#C + COCOc1cccc(C)c1: exchange of groups with methane; 8.0
- C#Cc1cccc(OCOC)c1 + [H][H] -> C=Cc1cccc(OCOC)c1: hydrogenation of the C#C bond to C=C; -41.1
- C#Cc1cccc(OCOC)c1 + ClCl -> C#Cc1cccc(OC(Cl)OC)c1 + Cl: chlorination of a saturated carbon; -31.2
- C=CC(B(O)O)=C(Cl)c1nnnc(C(F)(F)F)c1C(F)(F)Cl + C -> C=CC(B(O)O)=C(Cl)c1nnnc(C(F)(F)F)c1C + FC(F)Cl: exchange of groups with methane; -9.2
- C=CC(B(O)O)=C(Cl)c1nnnc(C(F)(F)F)c1C(F)(F)Cl + O -> C=CC(B(O)O)C(O)(Cl)c1nnnc(C(F)(F)F)c1C(F)(F)Cl: addition of water to the C=C bond; -3.9
- C=CC(B(O)O)=C(Cl)c1nnnc(C(F)(F)F)c1C(F)(F)Cl + Cl -> C=CC(B(O)O)C(Cl)(Cl)c1nnnc(C(F)(F)F)c1C(F)(F)Cl: addition of hydrogen chloride to the C=C bond; 5.9
- C=CC(B(O)O)=C(Cl)c1nnnc(C(F)(F)F)c1C(F)(F)Cl + O -> C=CC(B(O)O)=C(Cl)c1nnnc(C(F)(F)F)c1C(O)(F)F + Cl: exchange of chlorine for hydroxyl; -8.6
- C=CC(SC=Cc1ccccc1)C1CC1 + C=CC=C -> C1=CCC(C(SC=Cc2ccccc2)C2CC2)CC1: Diels-Alder reaction with 1,3-butadiene; -37.9
- C=CC(SC=Cc1ccccc1)C1CC1 + ClCl -> C=CC(SC=Cc1ccc(Cl)cc1)C1CC1 + Cl: chlorination of the aromatic ring; -29.5
- C=CC(SC=Cc1ccccc1)C1CC1 + C -> C=CCSC=Cc1ccccc1 + CC1CC1: exchange of groups with methane; 5.1
- C=CC(SC=Cc1ccccc1)C1CC1 + Br -> C=CC(SCC(Br)c1ccccc1)C1CC1: addition of hydrogen bromide to the C=C bond; -16.2
- CSC1c2c(ncn2C=C(O)C#Cc2conn2)CCC1F + OO -> CS(=O)C1c2c(ncn2C=C(O)C#Cc2conn2)CCC1F + O: oxidation of the sulfur atom with hydrogen peroxide; -51.2
- CSC1c2c(ncn2C=C(O)C#Cc2conn2)CCC1F + C=CC=C -> CSC1c2c(ncn2C2CC=CCC2(O)C#Cc2conn2)CCC1F: Diels-Alder reaction with 1,3-butadiene; -38.6
- CSC1c2c(ncn2C=C(O)C#Cc2conn2)CCC1F + [H][H] -> CSC1c2c(ncn2CC(O)C#Cc2conn2)CCC1F: hydrogenation of the C=C bond; -23.5
- CSC1c2c(ncn2C=C(O)C#Cc2conn2)CCC1F + Cl -> CSC1c2c(ncn2CC(O)(Cl)C#Cc2conn2)CCC1F: addition of hydrogen chloride to the C=C bond; -9.6
- CNc1nnc(Sc2cnc(CCO)s2)s1 + C -> CCO + CNc1nnc(Sc2cnc(C)s2)s1: exchange of groups with methane; 4.1
- CNc1nnc(Sc2cnc(CCO)s2)s1 + ClCl -> CNc1nnc(Sc2sc(CCO)nc2Cl)s1 + Cl: chlorination of the aromatic ring; -27.9
- CNc1nnc(Sc2cnc(CCO)s2)s1 + ClCl -> CNc1nnc(Sc2cnc(C(Cl)CO)s2)s1 + Cl: chlorination of a saturated carbon; -28.4
- CNc1nnc(Sc2cnc(CCO)s2)s1 + OO -> CNc1nnc(S(=O)c2cnc(CCO)s2)s1 + O: oxidation of the sulfur atom with hydrogen peroxide; -45.0